**Bond lengths and angles (computed, gas phase, atoms numbered as in the SMILES, hydrogens last)**

**O=C(O)C[C@H]1CC[C@@H](B(O)O)C1**

| bond | length (Å) |
| --- | --- |
| O1=C2 | 1.210 |
| C2-O3 | 1.343 |
| C2-C4 | 1.501 |
| C4-C5 | 1.541 |
| C5-C6 | 1.536 |
| C6-C7 | 1.528 |
| C7-C8 | 1.542 |
| C8-B9 | 1.578 |
| B9-O10 | 1.362 |
| B9-O11 | 1.366 |
| C8-C12 | 1.550 |
| C12-C5 | 1.549 |

| angle | value (degrees) |
| --- | --- |
| O1-C2-O3 | 121.5 |
| O1-C2-C4 | 125.8 |
| O3-C2-C4 | 112.7 |
| C2-C4-C5 | 113.4 |
| C4-C5-C6 | 113.2 |
| C4-C5-C12 | 112.9 |
| C6-C5-C12 | 105.0 |
| C5-C6-C7 | 104.7 |
| C6-C7-C8 | 103.9 |
| C7-C8-B9 | 112.9 |
| C7-C8-C12 | 104.3 |
| B9-C8-C12 | 114.4 |
| C8-B9-O10 | 123.4 |
| C8-B9-O11 | 118.9 |

**O=C(O)C[C@H]1CC[C@@H](C(F)F)C1**

| bond | length (Å) |
| --- | --- |
| O1=C2 | 1.204 |
| C2-O3 | 1.350 |
| C2-C4 | 1.503 |
| C4-C5 | 1.515 |
| C5-C6 | 1.526 |
| C6-C7 | 1.528 |
| C7-C8 | 1.547 |
| C8-C9 | 1.504 |
| C9-F10 | 1.366 |
| C9-F11 | 1.362 |
| C8-C12 | 1.543 |
| C12-C5 | 1.531 |

| angle | value (degrees) |
| --- | --- |
| O1-C2-O3 | 122.4 |
| O1-C2-C4 | 126.0 |
| O3-C2-C4 | 111.6 |
| C2-C4-C5 | 113.2 |
| C4-C5-C6 | 113.8 |
| C4-C5-C12 | 114.2 |
| C6-C5-C12 | 102.5 |
| C5-C6-C7 | 103.3 |
| C6-C7-C8 | 104.9 |
| C7-C8-C9 | 112.3 |
| C7-C8-C12 | 106.0 |
| C9-C8-C12 | 111.4 |
| C8-C9-F10 | 110.6 |
| C8-C9-F11 | 110.5 |

**O=C(O)C[C@H]1CC[C@@H](Cc2ccccc2)C1**

| bond | length (Å) |
| --- | --- |
| O1=C2 | 1.203 |
| C2-O3 | 1.351 |
| C2-C4 | 1.503 |
| C4-C5 | 1.516 |
| C5-C6 | 1.544 |
| C6-C7 | 1.545 |
| C7-C8 | 1.534 |
| C8-C9 | 1.525 |
| C9-C10 | 1.504 |
| C10:C11 | 1.394 |
| C11:C12 | 1.392 |
| C12:C13 | 1.390 |
| C13:C14 | 1.391 |
| C14:C15 | 1.390 |
| C8-C16 | 1.525 |
| C16-C5 | 1.527 |
| C15:C10 | 1.396 |

| angle | value (degrees) |
| --- | --- |
| O1-C2-O3 | 122.3 |
| O1-C2-C4 | 126.1 |
| O3-C2-C4 | 111.6 |
| C2-C4-C5 | 113.2 |
| C4-C5-C6 | 114.1 |
| C4-C5-C16 | 113.3 |
| C6-C5-C16 | 104.0 |
| C5-C6-C7 | 105.8 |
| C6-C7-C8 | 105.8 |
| C7-C8-C9 | 113.6 |
| C7-C8-C16 | 102.7 |
| C9-C8-C16 | 115.1 |
| C8-C9-C10 | 112.8 |
| C9-C10-C11 | 121.2 |

**O=C(O)C[C@H]1CC[C@H](Cl)C1**

| bond | length (Å) |
| --- | --- |
| O1=C2 | 1.204 |
| C2-O3 | 1.350 |
| C2-C4 | 1.504 |
| C4-C5 | 1.521 |
| C5-C6 | 1.552 |
| C6-C7 | 1.534 |
| C7-C8 | 1.520 |
| C8-Cl9 | 1.806 |
| C8-C10 | 1.518 |
| C10-C5 | 1.540 |

| angle | value (degrees) |
| --- | --- |
| O1-C2-O3 | 122.1 |
| O1-C2-C4 | 126.8 |
| O3-C2-C4 | 111.1 |
| C2-C4-C5 | 115.0 |
| C4-C5-C6 | 114.7 |
| C4-C5-C10 | 113.8 |
| C6-C5-C10 | 105.6 |
| C5-C6-C7 | 105.8 |
| C6-C7-C8 | 104.3 |
| C7-C8-Cl9 | 109.9 |
| C7-C8-C10 | 103.3 |
| Cl9-C8-C10 | 109.8 |
| C8-C10-C5 | 104.4 |